**Calculated conformers of C[C@@H]1CC[C@@H](c2ccccc2)C1=O (gas phase, atoms numbered as in the SMILES, hydrogens last, from a machine-learned potential, ±0.1 kcal/mol)**

| conformer | shape | energy above the lowest (kcal/mol) |
| --- | --- | --- |
| 1 | C4-C5-C6-C7 1° | 0.00 |
| 2 | C4-C5-C6-C7 6° | 1.13 |
| 3 | C4-C5-C6-C7 109° | 1.68 |